Tautomeric equilibria, calculated (gas phase, 298.15 K, ±0.6 kcal/mol)

tautomer A	tautomer B	ΔH (A to B) (kcal/mol)	ΔG (A to B) (kcal/mol)
O=C1OC(C(F)(F)F)CC1Br	OC1=C(Br)CC(C(F)(F)F)O1	22.3	22.1
CCc1cccc(C=CCOC(C)=O)c1	C=C(O)OCC=Cc1cccc(CC)c1	25.9	26.4